# Tautomers (calculated, gas phase, 298.15 K, ±0.5 kcal/mol)

tautomer A,tautomer B,ΔH (A to B) (kcal/mol),ΔG (A to B) (kcal/mol)
CSCNC(=O)c1cccc(Br)c1,CSCN=C(O)c1cccc(Br)c1,11.1,11.3
CCCOc1cccc(OC(C)=O)c1,C=C(O)Oc1cccc(OCCC)c1,24.4,25.0
CC(=O)c1cc2cccc(F)c2[nH]1,C=C(O)C1C=c2cccc(F)c2=N1,47.2,47.7
CC(=O)c1cc2cccc(F)c2[nH]1,CC(O)=C1C=c2cccc(F)c2=N1,23.1,23.7
CC(=O)c1cc2cccc(F)c2[nH]1,CC(=O)C1C=c2cccc(F)c2=N1,34.7,34.8
CC(=O)c1cc2cccc(F)c2[nH]1,C=C(O)c1cc2cccc(F)c2[nH]1,14.1,14.7
N#CC1CCCC(C(=O)O)C1,N#CC1CCCC(=C(O)O)C1,25.3,24.5
CC(=O)C1CC(F)C(=O)O1,CC(=O)C1CC(F)=C(O)O1,27.1,26.8
CC(=O)C1CC(F)C(=O)O1,C=C(O)C1CC(F)=C(O)O1,38.5,38.3
CC(=O)C1CC(F)C(=O)O1,CC(O)=C1CC(F)=C(O)O1,35.0,34.5
CC(=O)C1CC(F)C(=O)O1,C=C(O)C1CC(F)C(=O)O1,10.6,11.0
C#CC(C)CCNC(C)=O,C#CC(C)CCN=C(C)O,14.0,13.9
C#CC(C)CCNC(C)=O,C#CC(C)CCNC(=C)O,25.0,25.9
C1Cc2[nH]nnc2S1,C1Cc2nn[nH]c2S1,-1.1,-1.2
C1Cc2[nH]nnc2S1,C1Cc2n[nH]nc2S1,-6.2,-6.2
CCC=CC(C=O)C(N)=O,CCC=CC(C=O)C(=N)O,12.2,12.1
CCC=CC(C=O)C(N)=O,CCC=CC(=CO)C(=N)O,7.7,8.7
CCC=CC(C=O)C(N)=O,CCC=CC(C=O)=C(N)O,-1.0,-0.1
CCC=CC(C=O)C(N)=O,CCC=CC(=CO)C(N)=O,-5.7,-4.9